# Enthalpies of isomers (computed, gas phase, 298.15 K)

## C5H6BNO3 (±0.009 eV)

{"isomer": "N#C[C@@H](C=O)/C=C/B(O)O", "enthalpy_above_the_lowest_of_these_ev": 0.046}
{"isomer": "N#C[C@@H](C=O)/C=C\\B(O)O", "enthalpy_above_the_lowest_of_these_ev": 0.000}

## C5H7ClO2 (±0.008 eV)

{"isomer": "COC(=O)[C@@H]1C[C@@H]1Cl", "enthalpy_above_the_lowest_of_these_ev": 0.113}
{"isomer": "COC(=O)[C@@H]1C[C@H]1Cl", "enthalpy_above_the_lowest_of_these_ev": 0.000}

## C6H13NO3S2 (±0.01 eV)

{"isomer": "NC[C@@H]1C[C@H](OCO)S[C@@H](O)S1", "enthalpy_above_the_lowest_of_these_ev": 0.191}
{"isomer": "NC[C@@H]1C[C@H](OCO)S[C@H](O)S1", "enthalpy_above_the_lowest_of_these_ev": 0.128}
{"isomer": "NC[C@@H]1C[C@@H](OCO)S[C@H](O)S1", "enthalpy_above_the_lowest_of_these_ev": 0.091}
{"isomer": "NC[C@@H]1C[C@@H](OCO)S[C@@H](O)S1", "enthalpy_above_the_lowest_of_these_ev": 0.000}

## C6H11NO2S (±0.02 eV)

{"isomer": "C#CC[C@@H](N)CS(C)(=O)=O", "enthalpy_above_the_lowest_of_these_ev": 2.611}
{"isomer": "CO/C(CS)=N/C[C@@H]1CO1", "enthalpy_above_the_lowest_of_these_ev": 2.593}
{"isomer": "C=CC/N=C/CS(C)(=O)=O", "enthalpy_above_the_lowest_of_these_ev": 2.158}
{"isomer": "CC(C)/C=N/OC(=O)CS", "enthalpy_above_the_lowest_of_these_ev": 2.093}
{"isomer": "CN(C)COC(=S)CC=O", "enthalpy_above_the_lowest_of_these_ev": 1.825}
{"isomer": "CSCC(=O)NC[C@@H]1CO1", "enthalpy_above_the_lowest_of_these_ev": 1.536}
{"isomer": "CC(=O)CC(=S)OCCN", "enthalpy_above_the_lowest_of_these_ev": 1.212}
{"isomer": "C[C@@H](CC#N)CS(C)(=O)=O", "enthalpy_above_the_lowest_of_these_ev": 0.974}
{"isomer": "CC(=O)CCC(=S)OCN", "enthalpy_above_the_lowest_of_these_ev": 0.878}
{"isomer": "CC(=O)CC(=O)SCCN", "enthalpy_above_the_lowest_of_these_ev": 0.628}
{"isomer": "CCCC(=S)OCC(N)=O", "enthalpy_above_the_lowest_of_these_ev": 0.479}
{"isomer": "CCSC(=O)CNC(C)=O", "enthalpy_above_the_lowest_of_these_ev": 0.000}

## C7H16O4Si (±0.02 eV)

{"isomer": "C[Si](C)(C)COCOCC(=O)O", "enthalpy_above_the_lowest_of_these_ev": 1.004}
{"isomer": "C[Si](C)(C)COC(=O)OCCO", "enthalpy_above_the_lowest_of_these_ev": 0.608}
{"isomer": "CO[C@@](O)(CC(=O)O)[Si](C)(C)C", "enthalpy_above_the_lowest_of_these_ev": 0.502}
{"isomer": "CC(=O)OCC(O)(O)[Si](C)(C)C", "enthalpy_above_the_lowest_of_these_ev": 0.276}
{"isomer": "C[Si](C)(C)C[C@@H](O)[C@H](O)C(=O)O", "enthalpy_above_the_lowest_of_these_ev": 0.000}

## C12H13NO2 (±0.03 eV)

{"isomer": "C=C[C@@H](O/C=C\\c1ccncc1)[C@H]1CO1", "enthalpy_above_the_lowest_of_these_ev": 2.169}
{"isomer": "C=C[C@@H](O/C=C\\c1ccncc1)C(C)=O", "enthalpy_above_the_lowest_of_these_ev": 0.936}
{"isomer": "O=C(Cc1ccncc1)C(=O)CC1CC1", "enthalpy_above_the_lowest_of_these_ev": 0.534}
{"isomer": "C=CCC(=O)C(=O)Cc1ccc(N)cc1", "enthalpy_above_the_lowest_of_these_ev": 0.000}

## C12H18N6OS (±0.013 eV)

{"isomer": "O/N=C\\n1nnc(/N=C/[C@@H]2CSC[C@@H]3CCCC[C@@H]32)n1", "enthalpy_above_the_lowest_of_these_ev": 0.281}
{"isomer": "O/N=C/n1nnc(/N=C/[C@@H]2CSC[C@H]3CCCC[C@@H]32)n1", "enthalpy_above_the_lowest_of_these_ev": 0.182}
{"isomer": "O/N=C/n1nnc(/N=C\\[C@@H]2CSC[C@@H]3CCCC[C@@H]32)n1", "enthalpy_above_the_lowest_of_these_ev": 0.115}
{"isomer": "O/N=C/n1nnc(/N=C/[C@@H]2CSC[C@@H]3CCCC[C@@H]32)n1", "enthalpy_above_the_lowest_of_these_ev": 0.000}

## C8H6O4S (±0.02 eV)

{"isomer": "C#Cc1ccc(OS(=O)(=O)O)cc1", "enthalpy_above_the_lowest_of_these_ev": 1.839}
{"isomer": "COC(=O)C(=O)C(=O)c1cccs1", "enthalpy_above_the_lowest_of_these_ev": 0.818}
{"isomer": "O=C(O)C(=O)CC(=O)c1cccs1", "enthalpy_above_the_lowest_of_these_ev": 0.010}
{"isomer": "CC(=O)OC(=O)C(=O)c1cccs1", "enthalpy_above_the_lowest_of_these_ev": 0.000}